## Conformers, calculated (isolated molecules, atoms numbered as in the SMILES, hydrogens last, machine-learned potential, ±0.1 kcal/mol)

### O=C(NCSc1ncsn1)[C@@H]1CCC[C@@H](O)CC1

conformer  shape                                                                                                                          relative energy (kcal/mol)
1          O1-C2-N3-C4 -13°; C2-N3-C4-S5 -79°; N3-C4-S5-C6 -70°; C4-S5-C6-N7 7°; O1-C2-C11-C12 86°                                        0.00
2          O1-C2-N3-C4 11°; C2-N3-C4-S5 84°; N3-C4-S5-C6 70°; C4-S5-C6-N7 -9°; O1-C2-C11-C12 45°                                          0.02
3          O1-C2-N3-C4 14°; C2-N3-C4-S5 77°; N3-C4-S5-C6 67°; C4-S5-C6-N7 177°; O1-C2-C11-C12 34°                                         0.29
4          O1-C2-N3-C4 11°; C2-N3-C4-S5 82°; N3-C4-S5-C6 71°; C4-S5-C6-N7 -10°; O1-C2-C11-C12 51°                                         0.66
5          O1-C2-N3-C4 -17°; C2-N3-C4-S5 -76°; N3-C4-S5-C6 -65°; C4-S5-C6-N7 -179°; O1-C2-C11-C12 -121°; hydrogen bond N3-H···N10 2.29 Å  3.80

### O=C(NCSc1ncsn1)[C@@H]1CCC[C@H](O)CC1

conformer  shape                                                                                   relative energy (kcal/mol)
1          O1-C2-N3-C4 12°; C2-N3-C4-S5 85°; N3-C4-S5-C6 68°; C4-S5-C6-N7 175°; O1-C2-C11-C12 43°  0.00
2          O1-C2-N3-C4 8°; C2-N3-C4-S5 86°; N3-C4-S5-C6 69°; C4-S5-C6-N7 176°; O1-C2-C11-C12 76°   1.25
3          O1-C2-N3-C4 6°; C2-N3-C4-S5 90°; N3-C4-S5-C6 68°; C4-S5-C6-N7 175°; O1-C2-C11-C12 81°   1.26
4          O1-C2-N3-C4 16°; C2-N3-C4-S5 76°; N3-C4-S5-C6 68°; C4-S5-C6-N7 -8°; O1-C2-C11-C12 29°   2.30
5          O1-C2-N3-C4 13°; C2-N3-C4-S5 82°; N3-C4-S5-C6 70°; C4-S5-C6-N7 -9°; O1-C2-C11-C12 42°   2.32

### O=C(NCc1cc[nH]c1)C1CCCCCC1

conformer  shape                                                                   relative energy (kcal/mol)
1          O1-C2-N3-C4 12°; C2-N3-C4-C5 77°; N3-C4-C5-C6 99°; O1-C2-C10-C11 50°    0.00
2          O1-C2-N3-C4 9°; C2-N3-C4-C5 81°; N3-C4-C5-C6 97°; O1-C2-C10-C11 65°     0.12
3          O1-C2-N3-C4 12°; C2-N3-C4-C5 78°; N3-C4-C5-C6 98°; O1-C2-C10-C11 44°    0.19
4          O1-C2-N3-C4 12°; C2-N3-C4-C5 77°; N3-C4-C5-C6 97°; O1-C2-C10-C11 38°    0.20
5          O1-C2-N3-C4 7°; C2-N3-C4-C5 127°; N3-C4-C5-C6 -63°; O1-C2-C10-C11 -66°  0.56

### O=C(NCc1ccccc1O)Oc1nnon1

conformer  shape                                                                                                                       relative energy (kcal/mol)
1          O1-C2-N3-C4 4°; C2-N3-C4-C5 87°; N3-C4-C5-C6 93°; C9-C10-O11-H25 -156°; O1-C2-O12-C13 -7°; hydrogen bond O11-H···O1 1.84 Å  0.00
2          O1-C2-N3-C4 12°; C2-N3-C4-C5 85°; N3-C4-C5-C6 -113°; C9-C10-O11-H25 -2°; O1-C2-O12-C13 5°                                   1.16
3          O1-C2-N3-C4 -167°; C2-N3-C4-C5 77°; N3-C4-C5-C6 -115°; C9-C10-O11-H25 -1°; O1-C2-O12-C13 4°                                 2.94